## Computed conformers (gas phase, atoms numbered as in the SMILES, hydrogens last, from a machine-learned potential, ±0.4 kJ/mol)

### CC(=O)O[C@H](CC(=O)O)C[Si](C)(C)C

conformer,shape,ΔE (kJ/mol)
1,C1-C2-O4-C5 172°; C2-O4-C5-C6 -94°; O4-C5-C6-C7 62°; C5-C6-C7-O8 -90°; C6-C7-O9-H21 -174°,0.0
2,C1-C2-O4-C5 -178°; C2-O4-C5-C6 -82°; O4-C5-C6-C7 172°; C5-C6-C7-O8 -5°; C6-C7-O9-H21 178°,0.3
3,C1-C2-O4-C5 178°; C2-O4-C5-C6 -157°; O4-C5-C6-C7 68°; C5-C6-C7-O8 23°; C6-C7-O9-H21 -178°,0.9
4,C1-C2-O4-C5 -179°; C2-O4-C5-C6 -82°; O4-C5-C6-C7 -179°; C5-C6-C7-O8 130°; C6-C7-O9-H21 -179°,3.8
5,C1-C2-O4-C5 -179°; C2-O4-C5-C6 -78°; O4-C5-C6-C7 179°; C5-C6-C7-O8 -13°; C6-C7-O9-H21 178°,4.8

### CC(=O)OC(CC(C)(C)C)OC(C)=O

conformer,shape,ΔE (kJ/mol)
1,C1-C2-O4-C5 -173°; C2-O4-C5-C6 -91°; O4-C5-C6-C7 166°; C5-C6-C7-C8 -61°; O4-C5-O11-C12 -78°,0.0
2,C1-C2-O4-C5 178°; C2-O4-C5-C6 164°; O4-C5-C6-C7 -71°; C5-C6-C7-C8 -168°; O4-C5-O11-C12 150°,0.3
3,C1-C2-O4-C5 -179°; C2-O4-C5-C6 -171°; O4-C5-C6-C7 168°; C5-C6-C7-C8 -174°; O4-C5-O11-C12 -122°,0.9
4,C1-C2-O4-C5 -174°; C2-O4-C5-C6 -87°; O4-C5-C6-C7 -48°; C5-C6-C7-C8 -53°; O4-C5-O11-C12 -76°,7.2

### CC(=O)O[C@H](CC(C)(C)C)Oc1ccccc1

conformer,shape,ΔE (kJ/mol)
1,C1-C2-O4-C5 -179°; C2-O4-C5-C6 -107°; O4-C5-C6-C7 175°; C5-C6-C7-C8 74°; O4-C5-O11-C12 -77°,0.0
2,C1-C2-O4-C5 -178°; C2-O4-C5-C6 -93°; O4-C5-C6-C7 166°; C5-C6-C7-C8 -61°; O4-C5-O11-C12 -78°,0.3
3,C1-C2-O4-C5 -177°; C2-O4-C5-C6 -119°; O4-C5-C6-C7 74°; C5-C6-C7-C8 55°; O4-C5-O11-C12 -72°,1.2
4,C1-C2-O4-C5 -175°; C2-O4-C5-C6 -89°; O4-C5-C6-C7 166°; C5-C6-C7-C8 -58°; O4-C5-O11-C12 -74°,7.1
5,C1-C2-O4-C5 -176°; C2-O4-C5-C6 -157°; O4-C5-C6-C7 82°; C5-C6-C7-C8 -56°; O4-C5-O11-C12 -157°,8.1